Calculated binding of pairs of molecules (isolated molecules, best geometry found, against the relaxed molecules far apart, from a machine-learned potential, ±0.004 eV)

pair                                       binding energy (eV)  closest contact
OC[C@@H]1C=CC1 with methane (C)            0.031                O···H 2.56 Å
C#CCCCC with chlorobenzene (Clc1ccccc1)    0.205                H···H 2.79 Å
C=C[C@@H](O)Br with ethanol (CCO)          0.226                O···H 2.05 Å
OC=O with chloromethane (CCl)              0.247                H···Cl 2.31 Å
ClCOCBr with pyrrole (c1cc[nH]c1)          0.262                H···C 2.73 Å
CC[C@@H](O)CO with ethylene oxide (C1CO1)  0.283                H···O 1.87 Å
C=CC[C@@H](C)F with hydrogen fluoride (F)  0.301                F···H 1.73 Å
CN(C)CCO with pyrrole (c1cc[nH]c1)         0.310                N···H 1.92 Å